Proton affinities (computed, isolated molecules, 298.15 K, ±0.02 eV):

NC[SiH2]OCCO:

{"ion_formed": "[NH3+]C[SiH2]OCCO", "atom": "N", "proton_affinity_ev": 9.916}

C#CC1CC(NN)C(C(=O)CC)C1:

{"ion_formed": "C#CC1CC([NH2+]N)C(C(=O)CC)C1", "atom": "N", "proton_affinity_ev": 10.035}
{"ion_formed": "C#CC1CC(N[NH3+])C(C(=O)CC)C1", "atom": "N", "proton_affinity_ev": 9.900}

CN=CS:

{"ion_formed": "C[NH+]=CS", "atom": "N", "proton_affinity_ev": 9.541}
{"ion_formed": "CN=C[SH2+]", "atom": "S", "proton_affinity_ev": 7.786}

CCOC(=O)NCN:

{"ion_formed": "CCOC(=O)NC[NH3+]", "atom": "N", "proton_affinity_ev": 9.602}
{"ion_formed": "CCOC(=[OH+])NCN", "atom": "O", "proton_affinity_ev": 9.476}